## Reaction thermochemistry, computed (isolated molecules, 298.15 K, ±0.5 kcal/mol)

reaction	type	reaction enthalpy (kcal/mol)	Gibbs energy of reaction (kcal/mol)	log10 K
CC(=O)OCC=S + ClCl ⇌ CC(=O)OC(Cl)C=S + Cl	chlorination of a saturated carbon	-27.4	-27.3	20.0
CC(=S)B(O)O + C ⇌ CC + OB(O)C=S	exchange of groups with methane	8.5	7.9	-5.8